Calculated enthalpies of homolysis (isolated molecules, 298.15 K, ±2 kJ/mol)

**C=CCC(=O)N(C)CO**

bond: radicals formed; enthalpy of homolysis (kJ/mol)
C-C: [CH2]C=C + CN([C]=O)CO; 300.3
C-H: C=C[CH]C(=O)N(C)CO + [H]; 351.5
C-N: C=CCC(=O)[N]CO + [CH3]; 375.2
C-O: [CH2]N(C)C(=O)CC=C + [OH]; 381.6
C-N: C=CC[C]=O + C[N]CO; 384.8
C-H: C=CCC(=O)N(C)[CH]O + [H]; 384.9
C-N: C=CCC(=O)[N]C + [CH2]O; 386.2
C-H: [CH2]N(CO)C(=O)CC=C + [H]; 388.0
C-C: [CH]=C + [CH2]C(=O)N(C)CO; 404.1
O-H: C=CCC(=O)N(C)C[O] + [H]; 449.0
C-H: C=[C]CC(=O)N(C)CO + [H]; 450.3
C-H: [CH]=CCC(=O)N(C)CO + [H]; 464.6

**C=Cc1cccc2cc(F)[nH]c12**

N-H: C=Cc1cccc2c1[N]C(F)=C2 + [H]; 357.1
C-H: C=[C]c1cccc2cc(F)[nH]c12 + [H]; 426.0
C-H: [CH]=Cc1cccc2cc(F)[nH]c12 + [H]; 454.1
C-H: C=Cc1c[c]cc2cc(F)[nH]c12 + [H]; 473.2
C-H: C=Cc1[c]ccc2cc(F)[nH]c12 + [H]; 474.3
C-H: C=Cc1cc[c]c2cc(F)[nH]c12 + [H]; 474.9
C-C: [CH]=C + Fc1cc2ccc[c]c2[nH]1; 490.5
C-H: C=Cc1cccc2[c]c(F)[nH]c12 + [H]; 509.1
C-F: C=Cc1cccc2c[c][nH]c12 + [F]; 542.4

**COc1ccc(C2C=CC(O)C=C2)cc1**

C-O: [CH3] + [O]c1ccc(C2C=CC(O)C=C2)cc1; 268.9
C-H: COc1ccc([C]2C=CC(O)C=C2)cc1 + [H]; 294.4
C-O: COc1ccc(C2C=C[CH]C=C2)cc1 + [OH]; 299.1
C-H: COc1ccc(C2C=C[C](O)C=C2)cc1 + [H]; 304.8
C-C: COc1cc[c]cc1 + OC1C=C[CH]C=C1; 332.5
C-H: [CH2]Oc1ccc(C2C=CC(O)C=C2)cc1 + [H]; 408.2
C-O: C[O] + OC1C=CC(c2cc[c]cc2)C=C1; 426.2
O-H: COc1ccc(C2C=CC([O])C=C2)cc1 + [H]; 446.2
C-H: COc1ccc(C2[C]=CC(O)C=C2)cc1 + [H]; 460.8
C-H: COc1ccc(C2C=[C]C(O)C=C2)cc1 + [H]; 464.0
C-H: COc1c[c]c(C2C=CC(O)C=C2)cc1 + [H]; 470.2
C-H: COc1[c]cc(C2C=CC(O)C=C2)cc1 + [H]; 470.4

**C=C(C)NC(=O)Nc1ccc(Cl)cc1**

C-N: C=C(C)N[C]=O + [NH]c1ccc(Cl)cc1; 332.6
C-N: C=C(C)[NH] + O=[C]Nc1ccc(Cl)cc1; 333.8
N-H: C=C(C)[N]C(=O)Nc1ccc(Cl)cc1 + [H]; 372.5
C-H: [CH2]C(=C)NC(=O)Nc1ccc(Cl)cc1 + [H]; 376.4
N-H: C=C(C)NC(=O)[N]c1ccc(Cl)cc1 + [H]; 378.6
C-C: C=[C]NC(=O)Nc1ccc(Cl)cc1 + [CH3]; 407.3
C-Cl: C=C(C)NC(=O)Nc1cc[c]cc1 + [Cl]; 407.9
C-N: C=[C]C + [NH]C(=O)Nc1ccc(Cl)cc1; 423.3
C-N: C=C(C)NC([NH])=O + Clc1cc[c]cc1; 436.4
C-H: [CH]=C(C)NC(=O)Nc1ccc(Cl)cc1 + [H]; 463.1
C-H: C=C(C)NC(=O)Nc1[c]cc(Cl)cc1 + [H]; 471.8
C-H: C=C(C)NC(=O)Nc1c[c]c(Cl)cc1 + [H]; 478.0

**CSC1CCC(C#N)C1**

C-S: C[S] + N#CC1C[CH]CC1; 292.0
C-S: [CH3] + N#CC1CCC([S])C1; 310.8
C-H: CSC1CC[C](C#N)C1 + [H]; 369.2
C-H: CS[C]1CCC(C#N)C1 + [H]; 378.3
C-H: [CH2]SC1CCC(C#N)C1 + [H]; 391.0
C-H: CSC1[CH]CC(C#N)C1 + [H]; 400.1
C-H: CSC1[CH]C(C#N)CC1 + [H]; 406.9
C-H: CSC1C[CH]C(C#N)C1 + [H]; 410.1
C-C: CSC1C[CH]CC1 + [C]#N; 492.1

**O=C(OC[N+](=O)[O-])c1cccc(F)c1**

C-N: [CH2]OC(=O)c1cccc(F)c1 + O=[N+][O-]; 243.3
C-O: [O]C(=O)c1cccc(F)c1 + [CH2][N+](=O)[O-]; 366.3
C-H: O=C(O[CH][N+](=O)[O-])c1cccc(F)c1 + [H]; 406.5
C-O: O=[C]c1cccc(F)c1 + [O]C[N+](=O)[O-]; 415.1
C-C: O=[C]OC[N+](=O)[O-] + Fc1c[c]ccc1; 462.4
C-H: O=C(OC[N+](=O)[O-])c1c[c]cc(F)c1 + [H]; 475.5
C-H: O=C(OC[N+](=O)[O-])c1[c]ccc(F)c1 + [H]; 480.4
C-H: O=C(OC[N+](=O)[O-])c1cc[c]c(F)c1 + [H]; 483.4
C-H: O=C(OC[N+](=O)[O-])c1[c]c(F)ccc1 + [H]; 487.3
C-F: O=C(OC[N+](=O)[O-])c1c[c]ccc1 + [F]; 528.1

**C=Cc1cc2csnc2cc1C(N)=O**

C-C: C=Cc1[c]cc2nscc2c1 + N[C]=O; 403.9
C-N: C=Cc1cc2csnc2cc1[C]=O + [NH2]; 408.5
C-H: C=[C]c1cc2csnc2cc1C(N)=O + [H]; 422.3
C-H: [CH]=Cc1cc2csnc2cc1C(N)=O + [H]; 464.1
N-H: C=Cc1cc2csnc2cc1C([NH])=O + [H]; 466.9
C-C: [CH]=C + NC(=O)c1[c]cc2csnc2c1; 471.3
C-H: C=Cc1[c]c2csnc2cc1C(N)=O + [H]; 473.9
C-H: C=Cc1cc2csnc2[c]c1C(N)=O + [H]; 475.9
C-H: C=Cc1cc2[c]snc2cc1C(N)=O + [H]; 492.9

**C=CCNC=CS(C)(=O)=O**

C-N: [CH2]C=C + CS(=O)(=O)C=C[NH]; 273.4
C-S: C=CCNC=C[S](=O)=O + [CH3]; 295.1
C-H: C=C[CH]NC=CS(C)(=O)=O + [H]; 336.4
C-S: [CH]=CNCC=C + C[S](=O)=O; 369.4
C-C: [CH]=C + [CH2]NC=CS(C)(=O)=O; 384.2
N-H: C=CC[N]C=CS(C)(=O)=O + [H]; 393.2
C-H: [CH2]S(=O)(=O)C=CNCC=C + [H]; 430.2
C-H: C=CCN[C]=CS(C)(=O)=O + [H]; 443.9
C-N: C=CC[NH] + [CH]=CS(C)(=O)=O; 447.0
C-H: C=[C]CNC=CS(C)(=O)=O + [H]; 455.5
C-H: [CH]=CCNC=CS(C)(=O)=O + [H]; 468.7
C-H: C=CCNC=[C]S(C)(=O)=O + [H]; 478.6